**Effects of one substituent (computed, gas phase, 298.15 K, ±2 kJ/mol)**

Bond dissociation enthalpy

| substituent | molecule | product | bond dissociation enthalpy (kJ/mol) |
| --- | --- | --- | --- |
| dimethylamino | CN(C)CC(=O)SCO | CN(C)[CH]C(=O)SCO + [H] | 329 |
| mercapto | O=C(CS)SCO | O=C([CH]S)SCO + [H] | 342 |
| 4-cyanophenyl | N#Cc1ccc(CC(=O)SCO)cc1 | N#Cc1ccc([CH]C(=O)SCO)cc1 + [H] | 350 |
| 4-nitrophenyl | O=C(Cc1ccc([N+](=O)[O-])cc1)SCO | O=C([CH]c1ccc([N+](=O)[O-])cc1)SCO + [H] | 351 |
| oxiranyl | O=C(CC1CO1)SCO | O=C([CH]C1CO1)SCO + [H] | 380 |
| fluoromethyl | O=C(CCF)SCO | O=C([CH]CF)SCO + [H] | 394 |
| H | CC(=O)SCO | [CH2]C(=O)SCO + [H] | 405 |

Deprotonation enthalpy

| substituent | molecule | product | deprotonation enthalpy (kJ/mol) |
| --- | --- | --- | --- |
| carboxy | CSC(N)C(=O)OCC(=O)O | CS[C-](N)C(=O)OCC(=O)O | 1441 |
| nitro | CSC(N)C(=O)OC[N+](=O)[O-] | CS[C-](N)C(=O)OC[N+](=O)[O-] | 1451 |
| methylsulfonyl | CSC(N)C(=O)OCS(C)(=O)=O | CS[C-](N)C(=O)OCS(C)(=O)=O | 1453 |
| cyano | CSC(N)C(=O)OCC#N | CS[C-](N)C(=O)OCC#N | 1469 |
| hydroxymethyl | CSC(N)C(=O)OCCO | CS[C-](N)C(=O)OCCO | 1470 |
| carbamoyl | CSC(N)C(=O)OCC(N)=O | CS[C-](N)C(=O)OCC(N)=O | 1474 |
| formyl | CSC(N)C(=O)OCC=O | CS[C-](N)C(=O)OCC=O | 1480 |
| mercapto | CSC(N)C(=O)OCS | CS[C-](N)C(=O)OCS | 1484 |
| aminomethyl | CSC(N)C(=O)OCCN | CS[C-](N)C(=O)OCCN | 1502 |
| phenyl | CSC(N)C(=O)OCc1ccccc1 | CS[C-](N)C(=O)OCc1ccccc1 | 1503 |
| dimethylamino | CSC(N)C(=O)OCN(C)C | CS[C-](N)C(=O)OCN(C)C | 1506 |
| ethynyl | C#CCOC(=O)C(N)SC | C#CCOC(=O)[C-](N)SC | 1506 |

Proton affinity

| substituent | molecule | product | proton affinity (kJ/mol) |
| --- | --- | --- | --- |
| cyano | N#CCC(C=O)Oc1ccccc1 | N#CCC(C=[OH+])Oc1ccccc1 | 783 |
| H | CC(C=O)Oc1ccccc1 | CC(C=[OH+])Oc1ccccc1 | 811 |
| methyl | CCC(C=O)Oc1ccccc1 | CCC(C=[OH+])Oc1ccccc1 | 816 |
| ethyl | CCCC(C=O)Oc1ccccc1 | CCCC(C=[OH+])Oc1ccccc1 | 817 |
| isopropyl | CC(C)CC(C=O)Oc1ccccc1 | CC(C)CC(C=[OH+])Oc1ccccc1 | 824 |
| tert-butyl | CC(C)(C)CC(C=O)Oc1ccccc1 | CC(C)(C)CC(C=[OH+])Oc1ccccc1 | 826 |